Isomers (calculated, isolated molecules, 298.15 K, ±0.9 kJ/mol)

C8H14OS:

isomer: enthalpy above the lowest of these (kJ/mol)
CCC/C=C\C(=O)CSC: 7
CCC/C=C/C(=O)CSC: 0

C10H13NO:

C/N=C(\O)CCc1ccccc1: 9
C/N=C(/O)CCc1ccccc1: 0